Computed proton affinities of C#CCNS(=O)(=O)CF (gas phase, 298.15 K, from a machine-learned potential, ±2 kJ/mol)

ion formed: atom | proton affinity (kJ/mol)
C#CCNS(=O)(=[OH+])CF: O | 770